## Calculated electron affinities of radicals (isolated molecules, 298.15 K, ±0.4 kcal/mol)

| radical | anion | electron affinity (kcal/mol) |
| --- | --- | --- |
| CC(C)CC[NH] | CC(C)CC[NH-] | 17.3 |
| CC(C)[NH] | CC(C)[NH-] | 18.3 |
| CC(N)B([O])O | CC(N)B([O-])O | 65.6 |